Calculated deprotonation enthalpies of CNc1ccccc1Cl (gas phase, 298.15 K, machine-learned potential, ±0.5 kcal/mol)

ion formed: atom | deprotonation enthalpy (kcal/mol)
C[N-]c1ccccc1Cl: N | 361.4